Calculated geometry (isolated molecules, Å, at the energy minimum)

40
C13H24BrNS
C -0.3508 0.0303 0.1758
C -0.4536 1.5195 -0.1787
H -1.5692 0.0085 2.4715
H 2.0529 -0.6569 -3.1958
C -0.9176 -2.9230 -0.0592
C -0.5248 0.1908 2.7356
H 3.4649 -0.4299 -2.1822
C -0.4857 -0.6926 -2.2576
H 2.1695 -0.2972 -0.2987
H 0.6185 -1.2322 1.6229
H 0.6761 -2.8524 -1.4835
N 1.6623 -0.2484 -1.1729
Br -1.5130 0.7398 -4.4883
C -0.3600 1.6292 3.2252
H -2.0657 1.9911 1.1875
H 0.5141 1.6929 3.8769
C -0.2126 2.6612 2.1079
H 0.8263 2.7038 1.7728
S -1.4553 1.8049 -1.6734
H 2.5801 -1.9578 -2.1218
H -1.3182 3.3698 0.4131
H -0.0325 -1.3354 -3.0149
H 1.2869 0.3799 1.5686
C -0.5613 0.7179 -2.7871
H -1.7478 -2.7789 -0.7500
H -1.2222 1.8860 3.8441
H -1.2078 -2.5002 0.9019
C 0.3172 -0.8044 -0.9518
H -0.7909 -3.9961 0.0793
C 0.3736 -2.3072 -0.5875
H -1.5008 -1.0536 -2.0911
H -0.3057 -0.4820 3.5660
C -1.1014 2.4107 0.8880
H -0.4335 3.6480 2.5167
C 2.4711 -0.8721 -2.2132
H 0.4210 1.1253 -3.0065
C 0.3480 -0.1818 1.5319
H -1.3748 -0.3431 0.2757
H 0.5483 1.9000 -0.3858
H 1.1742 -2.4647 0.1386
SMILES: CC[C@@]1(NC)C[C@@H](Br)S[C@H]2CCCCC[C@@H]21

54
C18H31N3OS
C -1.3876 1.6773 2.5540
H 3.7606 -0.1842 -1.5519
H -1.5040 2.8559 -1.1872
S 0.6510 2.4971 0.4330
H -4.2044 0.2511 -0.4457
H 1.9258 2.9860 -3.5967
C 0.7560 -1.8355 -1.2572
C 2.0079 -0.1941 -2.6990
C 1.1304 -2.3746 2.1379
H -0.4406 2.1676 2.7931
C -2.3952 -0.1870 1.2392
H 4.0526 2.2713 -2.0766
C -1.8998 2.0121 -0.6235
C 1.3033 -1.1952 0.0124
H -3.2666 0.4575 1.3885
H -1.8052 0.6611 -2.2787
H 2.5689 -2.2040 -2.3524
C -1.1144 0.6371 1.4535
N 3.1366 0.3419 -2.1380
H 3.1045 -1.1029 0.9365
H 1.1501 -2.0104 -3.3689
O -2.4998 -0.8210 -0.0248
C -1.9817 1.1067 3.8369
C 3.2263 1.6783 -2.4247
C 2.2615 -2.9043 1.2611
H -0.5686 -1.9032 0.8645
H -2.6281 2.4275 0.0778
H 1.1681 2.4154 -0.8029
H -2.0426 2.4547 2.1550
C -3.3001 -0.1065 -0.9526
H 1.9263 -3.7420 0.6479
N 2.6088 -1.7855 0.3717
C 1.6526 -1.6269 -2.4806
C -2.5717 1.0535 -1.6052
H -0.2358 -1.4185 -1.4466
H -3.6045 -0.8318 -1.7065
H 1.5482 -1.7911 2.9616
H -0.3347 0.5817 -0.5438
H 0.5006 -3.1507 2.5697
H 0.4503 0.7264 -3.9257
H -2.4220 -0.9693 1.9977
C 1.3612 0.8274 -3.3594
C -0.7364 1.3402 0.1222
N -0.0613 -0.2376 1.9789
H -1.3739 0.2830 4.2048
H -3.2901 1.5990 -2.2224
H 1.4575 -0.1312 -0.1565
H 0.6112 -2.9076 -1.0944
H -2.0221 1.8768 4.6060
H 3.1346 -3.2324 1.8215
C 2.1340 2.0119 -3.1889
H -2.9974 0.7410 3.6897
H 0.7587 0.3278 2.1741
C 0.3404 -1.4198 1.2217
SMILES: CC[C@@]1(N[C@@H]2CCN[C@H]2CCc2ccc[nH]2)COCCC[C@H]1S

54
C18H31N3OS
H 1.0741 -5.1870 -0.1570
N 1.1797 -1.2002 2.0754
H 1.7946 -3.1541 1.2061
H 0.0173 1.5085 3.1312
C 1.1380 -0.4862 0.7867
C 0.8386 1.1576 2.5059
C -2.0788 2.2475 -0.4307
H 2.9660 0.6689 0.8491
H 0.7410 1.3177 -3.1505
C -1.9312 0.7341 -0.0269
H -5.0214 0.1902 1.5983
H -3.0909 2.3593 -0.8322
H 0.6340 -1.1139 0.0579
C -1.1419 2.8555 -1.4885
H -0.7814 3.4968 1.1333
H 3.7911 -1.5582 1.2782
C -4.0939 0.7442 1.4591
H 1.0773 -0.4268 4.0333
H -2.2453 1.8789 -3.0591
C 1.7384 -4.4223 -0.5178
C -3.3270 0.1536 0.2830
H 2.2537 -4.9236 -2.5813
H 0.5643 1.5766 0.3725
H -4.3560 1.7892 1.3029
H -1.5019 1.0383 1.9007
H 2.3926 0.2346 -0.7535
H -3.1886 -0.9148 0.4595
N 2.1343 -3.3875 0.2853
C 1.4677 -0.1450 3.0581
C 0.3359 0.7905 1.0944
O -0.1834 0.2747 -1.7233
C 2.9752 -2.5530 -0.3997
H 1.5725 1.9614 2.4594
H 2.5480 -0.0385 3.1542
H -2.1920 -0.1229 -1.9930
H -0.1107 2.8585 -1.1314
H -0.9420 2.8855 -3.6376
C -1.2145 2.1764 -2.8544
C -1.4352 -0.1188 -1.2029
H -3.9382 0.2509 -0.6187
C 3.1329 -3.0759 -1.6636
H 0.2202 -1.4928 2.2397
S -2.1091 3.3686 1.0153
C 2.5277 -0.1439 0.2615
H 3.7519 -2.6588 -2.4400
C 2.3482 -4.2611 -1.7387
N -1.1011 0.4868 1.1534
H -0.5788 0.3053 -3.7507
H -3.5310 0.6758 2.3888
C -0.2749 0.9819 -2.9451
H 4.4202 -1.0176 -0.2667
H -1.3350 -1.1427 -0.8391
C 3.5095 -1.3208 0.2503
H -1.4411 3.8986 -1.5908
SMILES: CC[C@@]1(N[C@H]2CCN[C@@H]2CCc2ccc[nH]2)COCCC[C@@H]1S

43
C14H21N3O5
N 2.2467 3.0415 -3.8253
O -3.4815 -0.3600 2.9089
C 3.4889 2.9258 -3.3207
C 0.3689 -0.2245 0.7726
H 0.7606 -2.3297 0.9313
H 2.8093 -0.6463 -0.6077
H 1.9299 -1.2965 1.7358
H 4.7028 2.5753 -1.5850
C 3.7023 2.6695 -1.9841
H -4.4753 -3.4279 -0.7533
O -3.0410 -2.5436 0.3569
H -3.3564 -2.0190 4.4521
H -0.0207 -0.3786 2.8857
C 1.2489 2.9008 -2.9760
H -4.4659 -1.6530 -0.8550
H 4.3132 3.0397 -4.0091
C 2.2556 -1.5596 -0.3826
C -3.8418 -2.5492 -0.8152
H -2.8608 -0.5027 0.3432
H -3.2230 -2.6014 -1.7093
H -1.1529 0.6538 2.0210
H -1.1334 -2.3975 1.9768
N 2.6912 2.5196 -1.1095
H 1.6950 -1.8371 -1.2735
H 0.2365 2.9902 -3.3462
H 2.9879 -2.3441 -0.1995
C -0.4785 -0.2629 -0.5063
C -2.6831 -1.2619 2.8892
C 1.3366 -1.4124 0.8257
H -0.3325 2.3982 1.0371
C -1.6104 -1.4287 1.8451
O -2.6452 -2.2217 3.8306
C 1.4752 2.6433 -1.6082
N 1.1763 0.9900 0.8978
C 0.6480 2.2606 0.5919
H 1.3336 3.0286 0.9389
H -1.1277 0.6179 -0.5529
O 0.3949 2.5237 -0.8269
C -0.5958 -0.2844 1.9637
H 2.1038 0.8906 0.5162
O -1.2668 -1.4424 -0.5410
C -2.2548 -1.4147 0.4668
H 0.1416 -0.2693 -1.3998
SMILES: CC[C@@]1(NCOc2cnccn2)CO[C@@H](OC)[C@H](C(=O)O)C1

43
C14H21N3O5
C -2.4014 -4.3790 -2.7500
H -2.1757 -1.0820 0.7699
C -1.6522 -2.1206 -1.5802
H 0.8147 0.4706 -1.2650
N -2.8072 -2.6198 -1.1894
H -1.1862 1.4902 -0.2273
H 0.6184 -1.1851 0.5698
H -2.6398 0.8137 2.7953
H 3.2501 4.1360 -2.0973
C 1.5464 0.4755 -0.4602
C 0.9563 -0.1745 0.7953
H -2.9501 -0.0843 -0.4707
H -4.1230 -4.1888 -1.4834
H -2.0173 0.2355 4.3437
C 0.3384 2.0773 1.5727
H 3.7515 3.7219 -0.4430
N -1.2196 -3.8641 -3.1392
H -2.7164 -5.2983 -3.2215
H 0.0995 -2.2956 -2.8362
O 0.7955 2.6184 0.3436
O 2.3241 2.5139 -1.3312
H 3.3348 -1.5922 -2.1000
H -0.8778 -0.9944 2.5567
O -1.1839 -0.9839 -1.0498
H -1.4886 1.7840 3.7046
H 1.1520 2.0599 2.3079
N -1.3555 0.7975 0.4886
C 1.9203 1.9147 -0.1569
H 2.1708 4.4936 -0.7293
C -0.1980 0.6615 1.3747
H 1.7420 -0.2484 1.5527
O 3.8470 -0.2237 -0.3661
C -1.9987 -0.3501 -0.0155
C 2.7653 -0.2924 -0.8904
O 2.5081 -1.1262 -1.9186
H 2.7219 1.9506 0.5974
C -3.1768 -3.7655 -1.7910
C -1.7568 0.7650 3.4286
H 0.2712 0.0381 3.3590
C 2.9034 3.7937 -1.1280
C -0.8468 -2.7413 -2.5581
H -0.4464 2.7446 1.9200
C -0.6134 0.0538 2.7181
SMILES: CC[C@@]1(NCOc2cnccn2)CO[C@H](OC)[C@@H](C(=O)O)C1

33
C9H20FN3
N -1.5363 -2.6226 1.2970
H 0.2542 -3.4395 -1.4804
C 2.3073 2.1807 -0.3634
H -0.5438 -3.3002 -3.0511
H -1.7473 -2.1578 2.1726
N -1.7514 -0.1181 0.0318
H -0.1979 3.2628 1.7752
C -0.7404 -1.0980 -0.3570
H -2.0680 -2.4653 -1.2901
H 0.3414 0.3059 -1.5564
H 2.3786 1.5757 -1.2660
C 0.4544 -0.1790 -0.5866
H 2.9725 1.7545 0.3873
H -1.5749 -1.1215 -2.3076
H -1.1595 0.5203 2.0075
H 0.2202 2.6155 -0.6173
H 0.6938 -2.1405 -2.5864
C 0.8089 3.1930 1.3654
C -1.2123 -1.8565 -1.5883
H -1.3375 -3.5895 1.5097
H 2.6652 3.1818 -0.6012
H 1.1191 4.1939 1.0684
C 0.8813 2.2450 0.1726
H 0.2057 -1.6030 1.3887
C -0.1393 -2.7364 -2.2117
H -1.5987 1.8022 0.8737
H -2.5673 -0.5750 0.4170
C 0.3532 0.8626 0.5271
H 1.4109 -0.6960 -0.5550
N -0.3673 -2.0625 0.6921
F 1.1258 0.3893 1.6187
H 1.4744 2.8533 2.1578
C -1.1250 0.8248 0.9556
SMILES: CC[C@@]1(NN)C[C@@](F)(C(C)C)CN1